Computed electron affinities of radicals (isolated molecules, 298.15 K, machine-learned potential, ±1.9 kJ/mol):

| radical | anion | electron affinity (kJ/mol) |
| --- | --- | --- |
| [C]#CCC(C)C(=O)O | [C-]#CCC(C)C(=O)O | 352 |
| C#CC[C](C)C(=O)O | C#CC[C-](C)C(=O)O | 168 |
| C#CCC(C)C([O])=O | C#CCC(C)C(=O)[O-] | 347 |